## Computed enthalpies of homolysis (isolated molecules, 298.15 K, ±0.5 kcal/mol)

### CCOC(=O)CCc1ccccc1

bond  radicals formed                enthalpy of homolysis (kcal/mol)
C-H   CCOC(=O)CCc1cc[c]cc1 + [H]     112.9
C-H   CCOC(=O)CCc1c[c]ccc1 + [H]     112.5
C-H   CCOC(=O)CCc1[c]cccc1 + [H]     112.4
C-C   [CH2]CC(=O)OCC + [c]1ccccc1    103.3
C-H   [CH2]COC(=O)CCc1ccccc1 + [H]   103.0
C-O   CC[O] + O=[C]CCc1ccccc1        100.5
C-H   C[CH]OC(=O)CCc1ccccc1 + [H]    98.2
C-H   CCOC(=O)[CH]Cc1ccccc1 + [H]    94.4
C-C   CCO[C]=O + [CH2]Cc1ccccc1      94.4
C-C   [CH3] + [CH2]OC(=O)CCc1ccccc1  90.6
C-O   [CH2]C + [O]C(=O)CCc1ccccc1    90.0
C-H   CCOC(=O)C[CH]c1ccccc1 + [H]    89.2
C-C   [CH2]C(=O)OCC + [CH2]c1ccccc1  74.6

### COC(=O)c1ccnc(Cc2ccccc2)n1

bond  radicals formed                       enthalpy of homolysis (kcal/mol)
C-H   COC(=O)c1[c]cnc(Cc2ccccc2)n1 + [H]    116.3
C-H   COC(=O)c1ccnc(Cc2[c]cccc2)n1 + [H]    113.0
C-H   COC(=O)c1ccnc(Cc2cc[c]cc2)n1 + [H]    112.8
C-H   COC(=O)c1ccnc(Cc2c[c]ccc2)n1 + [H]    112.5
C-H   COC(=O)c1c[c]nc(Cc2ccccc2)n1 + [H]    107.0
C-O   C[O] + O=[C]c1ccnc(Cc2ccccc2)n1       101.4
C-H   [CH2]OC(=O)c1ccnc(Cc2ccccc2)n1 + [H]  99.3
C-C   CO[C]=O + [c]1ccnc(Cc2ccccc2)n1       98.5
C-C   [CH2]c1nccc(C(=O)OC)n1 + [c]1ccccc1   93.4
C-C   COC(=O)c1ccn[c]n1 + [CH2]c1ccccc1     90.6
C-O   [CH3] + [O]C(=O)c1ccnc(Cc2ccccc2)n1   88.5
C-H   COC(=O)c1ccnc([CH]c2ccccc2)n1 + [H]   81.9

### O=CCC(=O)OCCc1ccccc1

bond  radicals formed                  enthalpy of homolysis (kcal/mol)
C-H   O=CCC(=O)OCCc1c[c]ccc1 + [H]     113.2
C-H   O=CCC(=O)OCCc1cc[c]cc1 + [H]     113.0
C-H   O=CCC(=O)OCCc1[c]cccc1 + [H]     112.8
C-C   [CH2]COC(=O)CC=O + [c]1ccccc1    105.1
C-O   O=[C]CC=O + [O]CCc1ccccc1        101.7
C-H   O=CCC(=O)O[CH]Cc1ccccc1 + [H]    99.9
C-O   [O]C(=O)CC=O + [CH2]Cc1ccccc1    93.2
C-H   O=C[CH]C(=O)OCCc1ccccc1 + [H]    91.7
C-H   O=[C]CC(=O)OCCc1ccccc1 + [H]     90.6
C-H   O=CCC(=O)OC[CH]c1ccccc1 + [H]    90.1
C-C   [CH2]C=O + O=[C]OCCc1ccccc1      85.5
C-C   [CH2]OC(=O)CC=O + [CH2]c1ccccc1  79.4
C-C   [CH]=O + [CH2]C(=O)OCCc1ccccc1   78.9

### C#CC1COCC(Cl)C1

bond  radicals formed           enthalpy of homolysis (kcal/mol)
C-H   [C]#CC1COCC(Cl)C1 + [H]   133.5
C-C   [C]#C + ClC1C[CH]COC1     124.9
C-H   C#CC1[CH]C(Cl)COC1 + [H]  101.4
C-H   C#CC1[CH]OCC(Cl)C1 + [H]  98.1
C-H   C#CC1COC[C](Cl)C1 + [H]   97.9
C-H   C#CC1CO[CH]C(Cl)C1 + [H]  94.7
C-H   C#C[C]1COCC(Cl)C1 + [H]   88.7
C-Cl  C#CC1C[CH]COC1 + [Cl]     86.0

### CN(Cc1ccco1)[N+](=O)[O-]

bond  radicals formed                     enthalpy of homolysis (kcal/mol)
C-H   CN(Cc1[c]cco1)[N+](=O)[O-] + [H]    120.9
C-H   CN(Cc1c[c]co1)[N+](=O)[O-] + [H]    120.1
C-H   CN(Cc1cc[c]o1)[N+](=O)[O-] + [H]    119.9
C-C   [CH2]N(C)[N+](=O)[O-] + [c]1ccco1   104.4
C-H   [CH2]N(Cc1ccco1)[N+](=O)[O-] + [H]  94.4
C-N   [CH3] + O=[N+]([O-])[N]Cc1ccco1     86.3
C-H   CN([CH]c1ccco1)[N+](=O)[O-] + [H]   84.1
C-N   C[N][N+](=O)[O-] + [CH2]c1ccco1     69.6
N-N   C[N]Cc1ccco1 + O=[N+][O-]           48.9

### COCC1CC1OC

bond  radicals formed       enthalpy of homolysis (kcal/mol)
C-H   COCC1[CH]C1OC + [H]   108.7
C-H   COC[C]1CC1OC + [H]    107.0
C-H   COCC1C[C]1OC + [H]    103.0
C-H   [CH2]OC1CC1COC + [H]  96.7
C-H   [CH2]OCC1CC1OC + [H]  96.1
C-C   [CH2]OC + COC1[CH]C1  95.9
C-O   COCC1[CH]C1 + C[O]    94.7
C-H   CO[CH]C1CC1OC + [H]   93.3
C-O   [CH3] + COC1CC1C[O]   83.5
C-O   C[O] + [CH2]C1CC1OC   82.7
C-O   COCC1CC1[O] + [CH3]   71.4

### c1ccc(Oc2ccn[nH]2)cc1

bond  radicals formed                enthalpy of homolysis (kcal/mol)
C-H   [c]1cn[nH]c1Oc1ccccc1 + [H]    121.0
C-H   [c]1cc(Oc2ccccc2)[nH]n1 + [H]  116.5
C-H   [c]1ccc(Oc2ccn[nH]2)cc1 + [H]  113.5
C-H   [c]1ccccc1Oc1ccn[nH]1 + [H]    113.4
C-H   [c]1cccc(Oc2ccn[nH]2)c1 + [H]  112.6
N-H   C1=N[N]C(Oc2ccccc2)=C1 + [H]   97.5
C-O   [O]c1ccccc1 + [c]1ccn[nH]1     84.9
C-O   [c]1ccccc1 + [O]c1ccn[nH]1     69.3

### COCCC(O)[Si](C)(C)C

bond  radicals formed                 enthalpy of homolysis (kcal/mol)
C-H   [CH2][Si](C)(C)C(O)CCOC + [H]   101.3
C-H   COC[CH]C(O)[Si](C)(C)C + [H]    98.9
C-H   [CH2]OCCC(O)[Si](C)(C)C + [H]   96.9
C-H   CO[CH]CC(O)[Si](C)(C)C + [H]    95.5
O-H   COCCC([O])[Si](C)(C)C + [H]     95.3
C-Si  COCCC(O)[Si](C)C + [CH3]        93.2
C-O   COCC[CH][Si](C)(C)C + [OH]      90.4
C-H   COCC[C](O)[Si](C)(C)C + [H]     87.5
C-O   C[O] + [CH2]CC(O)[Si](C)(C)C    87.4
C-C   [CH2]OC + [CH2]C(O)[Si](C)(C)C  85.8
C-O   [CH3] + C[Si](C)(C)C(O)CC[O]    84.6
C-C   [CH2]COC + C[Si](C)(C)[CH]O     83.4
C-Si  COCC[CH]O + C[Si](C)C           80.6